Electron affinities of radicals (computed, isolated molecules, 298.15 K, machine-learned potential, ±1.9 kJ/mol):

radical	anion	electron affinity (kJ/mol)
CCCC(=N)[CH]C#N	CCCC(=N)[CH-]C#N	230